A relaxed molecule, computed positions (Å). Atoms in the order of the SMILES, hydrogens last

## O=[N+]([O-])CO[SiH2]C(F)F

atom,x (Å),y (Å),z (Å)
O1,-1.58,1.14,1.28
N2,-2.13,1.12,0.19
O3,-3.26,1.48,-0.05
C4,-1.35,0.53,-0.96
O5,-0.01,0.47,-0.68
Si6,0.67,-0.18,0.68
C7,2.25,-0.99,-0.02
F8,1.91,-2.03,-0.85
F9,2.97,-1.51,1.02
H10,-1.54,1.18,-1.81
H11,-1.80,-0.45,-1.12
H12,1.11,0.83,1.65
H13,-0.15,-1.25,1.25
H14,2.92,-0.34,-0.59

Double bond: O1=N2

Angles: O1–N2–O3 126°, O1–N2–C4 117°, O3–N2–C4 117°, N2–C4–O5 112°, C4–O5–Si6 126°, O5–Si6–C7 102°, Si6–C7–F8 110°, Si6–C7–F9 109°, F8–C7–F9 108°